Geometry, calculated (isolated molecules, Å, at the energy minimum)

CN(c1cnncn1)S(=O)(=O)C1CCCCC1, C10H16N4O2S

Rotational constants (GHz): 0.689, 0.303, 0.274

33
CN(c1cnncn1)S(=O)(=O)C1CCCCC1
O -2.1777 -1.6727 -0.2357
C -1.5580 2.9942 0.8814
C -0.2649 -1.9805 -2.2655
C -0.6167 0.2329 0.6547
C -0.8593 1.0747 -0.5936
C -1.3085 2.1391 2.1180
H -0.2841 2.2970 2.4676
H -2.6058 2.8984 0.5829
N 2.3270 -1.9123 -1.7637
C 1.5785 -1.8398 -0.6754
H -1.3467 -1.9979 -2.2484
C -0.6643 2.5551 -0.2725
H 1.6541 -1.7301 1.5143
N 3.5200 -1.6762 0.6983
H -0.1818 0.7716 -1.3933
H -1.2997 0.0471 2.6933
H -2.5567 0.4788 1.5377
C 2.2082 -1.7400 0.5905
H 4.2781 -1.9272 -2.4345
H -1.9703 2.4381 2.9307
H -1.3865 4.0464 1.1094
H 0.0984 -1.1482 -2.8642
H -0.8693 3.1482 -1.1639
S -0.8834 -1.4987 0.3357
C 3.6495 -1.8625 -1.5575
O -0.5037 -2.2298 1.4996
N 0.2067 -1.8633 -0.8798
N 4.2805 -1.7317 -0.4052
C -1.5154 0.6571 1.8173
H 0.1179 -2.9036 -2.6904
H 0.4320 0.3043 0.9600
H 0.3821 2.7315 -0.0072
H -1.8801 0.8999 -0.9408

CN(c1cnnnc1O)[C@@H](S)C(N)=O, C6H9N5O2S

Rotational constants (GHz): 1.116, 0.420, 0.367

23
CN(c1cnnnc1O)[C@@H](S)C(N)=O
N -0.3410 -2.6647 1.0485
O 0.2942 -1.4166 -1.8622
H 1.2790 -1.0395 0.0545
H -0.2426 2.0763 1.5119
N -0.2690 0.3089 0.3281
H 0.4518 -1.7861 -2.7421
C -0.2855 2.0791 -1.3722
S 2.0946 0.3265 1.7827
N 0.1209 1.6296 -3.5874
H -1.0942 0.6835 2.1925
N 0.2771 0.3400 -3.2892
C -0.1012 0.7669 -0.9663
H -0.9276 -3.3302 1.5191
H 1.4879 0.2156 2.9729
C -0.8870 1.2264 1.2740
H -1.8260 1.5836 0.8574
N -0.1718 2.4862 -2.6466
C 0.1090 -1.6062 1.7589
H -0.5377 2.8572 -0.6681
C 0.1665 -0.0848 -2.0514
H -0.3537 -2.6222 0.0446
O -0.0257 -1.4865 2.9600
C 0.7821 -0.5429 0.8802

CN(c1cnoc1)[C@@H]1CC[C@@H](C=O)[C@@H](C(=O)O)[C@H]1C#N, C13H15N3O4

Rotational constants (GHz): 0.627, 0.217, 0.206

35
CN(c1cnoc1)[C@@H]1CC[C@@H](C=O)[C@@H](C(=O)O)[C@H]1C#N
H 1.2542 -2.9456 -0.5955
C 0.9837 1.3519 1.8978
H 2.3481 2.9342 2.6318
C 1.4509 -0.1574 -0.0490
H 2.7961 1.3386 0.7341
C 1.2759 2.6940 2.5171
H -0.9394 1.0488 2.8130
H -0.3521 -1.0424 1.7945
C -0.0489 -0.3774 -0.2353
H 1.4053 0.6048 2.5834
H -2.8208 3.2001 1.1512
H -0.4360 0.4330 -0.8515
N -0.3919 -1.6238 -0.9125
H 1.8581 -0.9390 0.5992
H 1.3981 1.9925 -0.1179
H -1.3700 0.3690 -2.8817
C 0.1863 -2.8369 -0.3675
C -2.1939 -0.5566 0.9797
N -0.6780 -0.8121 -4.4153
C -0.7616 -0.2814 1.1248
O 0.4265 3.4761 2.8657
C -0.5219 1.0875 1.8085
H 0.0574 -2.8591 0.7120
O -2.3841 2.5357 1.7004
C 0.1858 -2.4545 -3.1914
C -0.3250 -1.5581 -2.3043
N -3.3300 -0.7417 0.8716
H 0.6792 -3.4032 -3.0880
C -1.2639 2.1821 1.0661
C 1.7260 1.2092 0.5641
H -0.3442 -3.6920 -0.7827
C -0.8586 -0.5404 -3.1511
H 1.9433 -0.2486 -1.0186
O -0.0272 -2.0318 -4.4560
O -0.9274 2.6446 0.0036

CN(c1cnoc1)[C@@H]1CC[C@@H](C=O)[C@H](C(=O)O)[C@@H]1C#N, C13H15N3O4

Rotational constants (GHz): 0.578, 0.224, 0.211

35
CN(c1cnoc1)[C@@H]1CC[C@@H](C=O)[C@H](C(=O)O)[C@@H]1C#N
C -1.5082 -0.8414 -0.4342
C -0.1620 0.4597 1.8484
H -0.3574 1.4973 0.0166
C 2.0180 1.6877 -0.9314
H -2.0221 0.0077 -0.8913
N 1.8987 2.7263 -2.9450
O -2.3725 -3.0479 -0.8865
H 0.0623 1.3401 2.4507
H 0.3807 -0.3855 2.2761
H -3.9413 -1.7331 1.8650
H -1.6358 -2.6981 -3.0260
C -1.6582 0.1642 1.8732
H 3.5516 1.2241 1.1403
C 0.7662 -1.6960 0.0025
H 0.3078 -0.3255 -1.4878
C 0.2888 0.7113 0.4177
C 0.0028 -0.5319 -0.4608
H -2.2098 1.0387 1.5172
C -2.0190 -1.0370 0.9853
O -1.4095 -1.8893 -2.5494
C 3.2380 1.6510 -1.5361
H 0.1709 2.6451 -1.8413
C -1.8273 -2.0537 -1.2814
C 1.2147 2.3822 -1.8856
C -3.5227 -1.1860 1.0037
O 3.1855 2.2793 -2.7303
H -1.5789 -1.9439 1.4081
N 1.6474 1.2231 0.3276
H 4.1946 1.2538 -1.2524
O -4.2460 -0.6884 0.1761
H -1.9855 -0.0255 2.8962
N 1.3445 -2.6164 0.3982
H 3.0750 -0.3583 0.4957
H 2.3895 0.2356 2.0157
C 2.7191 0.5307 1.0254

CN(c1cnoc1C(F)(F)F)[C@@H]1[C@@H](Br)CC[C@@]1(Cl)[C@@H](N)CCO, C13H18BrClF3N3O2

Rotational constants (GHz): 0.204, 0.170, 0.120

41
CN(c1cnoc1C(F)(F)F)[C@@H]1[C@@H](Br)CC[C@@]1(Cl)[C@@H](N)CCO
C 0.0161 0.7418 2.6484
H -2.0153 -0.5931 -1.2330
H 1.2595 -2.2267 -0.7666
H 1.7647 0.0939 3.7729
H 2.7583 -1.6419 -1.5207
N 1.6551 -0.1445 -0.6133
C 1.2772 1.9162 -1.9701
H 2.8338 -0.4000 1.7909
H -1.4249 -1.8226 -0.3297
Br 3.5914 1.8652 1.2489
N -1.2890 -0.8506 -0.5790
H -0.3801 1.7304 2.4023
H 2.6430 -1.7702 0.2306
H 1.4425 2.6920 -1.2410
F 2.1817 -1.8390 -3.9520
C 1.1994 0.4307 0.6224
N 1.0294 2.2537 -3.2044
H -1.3909 1.0304 0.2425
C -3.8761 -0.1341 0.7247
H -3.9505 -0.9506 0.0013
C -2.5772 -0.2274 1.4947
H -4.7178 -0.2192 1.4157
C 1.3273 0.4963 -1.7868
H -0.5885 0.3285 3.4507
O 0.9154 1.0805 -3.9088
F 0.3059 -2.1803 -2.9618
C -1.3522 -0.0023 0.6009
H 1.7670 1.8117 3.4038
C 2.2651 0.5202 1.7164
H 0.9025 1.4572 0.3998
F 0.3490 -1.2005 -4.8769
C 2.0876 -1.5266 -0.6712
C 1.5084 0.8309 3.0150
O -3.8924 1.1235 0.0583
H -4.7349 1.2260 -0.3862
C -0.0442 -0.1091 1.3817
Cl 0.2121 -1.8348 1.8862
C 1.0744 0.0382 -3.0514
H -2.5146 -1.2131 1.9620
H -2.5945 0.5182 2.2909
C 0.9763 -1.2986 -3.7080

CN(c1cnoc1C(F)(F)F)[C@@H]1[C@@H](Br)CC[C@@]1(Cl)[C@H](N)CCO, C13H18BrClF3N3O2

Rotational constants (GHz): 0.273, 0.144, 0.121

41
CN(c1cnoc1C(F)(F)F)[C@@H]1[C@@H](Br)CC[C@@]1(Cl)[C@H](N)CCO
H 1.0989 -1.9256 -1.6061
C -0.5083 0.4889 -1.3644
O -1.6951 4.4420 0.5736
N 3.9206 -1.7027 0.3108
H -2.4176 2.2395 -2.2577
C -1.1725 1.7062 -0.6998
H 0.3377 1.7681 0.8383
F 1.7487 -2.1227 4.0011
N 0.5084 -0.6315 0.7500
H -0.8488 -1.4392 2.1828
H -0.9975 3.0468 -2.2303
F 2.4874 -3.9642 3.1721
C -0.2690 2.4694 0.2671
O 3.5573 -2.4235 1.4296
H 0.4225 3.0868 -0.3094
Br -0.4228 -3.5948 -0.6625
C -0.7447 -1.5372 -2.7090
C 2.2609 -2.1744 1.7052
H 0.4019 -0.3475 2.8147
C 2.8660 -1.0198 -0.0359
F 0.4855 -3.3091 2.7271
C 0.0314 -1.8644 -1.4245
H -1.7888 2.7498 1.7640
Cl 1.0606 1.0062 -2.1018
C -0.2677 -0.5376 1.9795
H -1.3303 -0.9547 -0.0983
C 1.7427 -2.8989 2.9069
H -2.0182 1.2928 -0.1359
H -0.9520 0.3062 1.9021
H -1.3485 0.4676 -3.3807
N -1.7356 2.6684 -1.6470
H -0.3791 3.7889 1.9560
C -0.3109 -0.7450 -0.4453
H 2.9144 -0.3568 -0.8817
C -1.3450 -0.1392 -2.4796
H -2.3742 -0.2211 -2.1195
H -0.0621 -1.5320 -3.5558
C -1.0559 3.3598 1.2180
H -2.0308 4.0988 -0.2655
H -1.5156 -2.2763 -2.9067
C 1.7459 -1.2683 0.8189